## Reaction thermochemistry (computed, isolated molecules, 298.15 K, ±2 kJ/mol)

{"reaction": "C=C(C)C1C2C(C(O)OC)C12 -> C=C(C)C1C2C(C=O)C12 + CO", "type": "reverse of the addition of methanol to the carbonyl group", "heat_of_reaction_kj_per_mol": 44.2, "gibbs_energy_of_reaction_kj_per_mol": -8.9}
{"reaction": "C=C(C)C1C2C(C)C12 + C=O -> C=C(C)C1C2C(C=O)C12 + C", "type": "reverse of the exchange of groups with methane", "heat_of_reaction_kj_per_mol": -44.5, "gibbs_energy_of_reaction_kj_per_mol": -39.4}
{"reaction": "CC(C)C1C2C(C=O)C12 -> C=C(C)C1C2C(C=O)C12 + [H][H]", "type": "reverse of the hydrogenation of the C=C bond", "heat_of_reaction_kj_per_mol": 118.5, "gibbs_energy_of_reaction_kj_per_mol": 83.6}
{"reaction": "C=C(C)C1C2C(C=NC)C12 + O -> C=C(C)C1C2C(C=O)C12 + CN", "type": "reverse of the imine formation with methylamine", "heat_of_reaction_kj_per_mol": 18.7, "gibbs_energy_of_reaction_kj_per_mol": 14.4}
{"reaction": "CC(CCl)C1C2C(CO)C12 -> C=C(C)C1C2C(CO)C12 + Cl", "type": "reverse of the addition of hydrogen chloride to the C=C bond", "heat_of_reaction_kj_per_mol": 56.3, "gibbs_energy_of_reaction_kj_per_mol": 12.1}
{"reaction": "C=C(C)C1C2C(=C)C12 + O -> C=C(C)C1C2C(CO)C12", "type": "reverse of the loss of water", "heat_of_reaction_kj_per_mol": -54.9, "gibbs_energy_of_reaction_kj_per_mol": -8.9}
{"reaction": "C=C(C)C1C2C(C=O)C12 + [H][H] -> C=C(C)C1C2C(CO)C12", "type": "reverse of the loss of hydrogen from the alcohol", "heat_of_reaction_kj_per_mol": -65.2, "gibbs_energy_of_reaction_kj_per_mol": -29.6}
{"reaction": "C=C(C)C1CC1CCO -> C=C(C)C1C2C(CO)C12 + [H][H]", "type": "reverse of the opening of the four-membered ring with hydrogen", "heat_of_reaction_kj_per_mol": 198.9, "gibbs_energy_of_reaction_kj_per_mol": 163.7}